Calculated effects of one substituent (gas phase, 298.15 K, ±2 kJ/mol):

Bond dissociation enthalpy:

| substituent | molecule | product | bond dissociation enthalpy (kJ/mol) |
| --- | --- | --- | --- |
| H | CS(=O)C(=O)CCC=O | [CH2]C(=O)S(C)=O + [CH2]C=O | 329 |
| chloromethyl | CS(=O)C(=O)CCC(=O)CCl | [CH2]C(=O)S(C)=O + [CH2]C(=O)CCl | 333 |
| trimethylsilyl | CS(=O)C(=O)CCC(=O)[Si](C)(C)C | [CH2]C(=O)S(C)=O + [CH2]C(=O)[Si](C)(C)C | 333 |
| propynyl | CC#CC(=O)CCC(=O)S(C)=O | [CH2]C(=O)C#CC + [CH2]C(=O)S(C)=O | 335 |
| 4-aminophenyl | CS(=O)C(=O)CCC(=O)c1ccc(N)cc1 | [CH2]C(=O)S(C)=O + [CH2]C(=O)c1ccc(N)cc1 | 341 |
| phenoxy | CS(=O)C(=O)CCC(=O)Oc1ccccc1 | [CH2]C(=O)S(C)=O + [CH2]C(=O)Oc1ccccc1 | 344 |

| substituent | molecule | product | bond dissociation enthalpy (kJ/mol) |
| --- | --- | --- | --- |
| H | CNC(=O)NCC(C)(C)C | C[N]C(=O)NCC(C)(C)C + [H] | 420 |
| methylthio | CSCNC(=O)NCC(C)(C)C | CSC[N]C(=O)NCC(C)(C)C + [H] | 421 |
| tert-butyl | CC(C)(C)CNC(=O)NCC(C)(C)C | CC(C)(C)C[N]C(=O)NCC(C)(C)C + [H] | 422 |
| hydroxymethyl | CC(C)(C)CNC(=O)NCCO | CC(C)(C)CNC(=O)[N]CCO + [H] | 422 |
| cyclopropyl | CC(C)(C)CNC(=O)NCC1CC1 | CC(C)(C)CNC(=O)[N]CC1CC1 + [H] | 422 |
| mercapto | CC(C)(C)CNC(=O)NCS | CC(C)(C)CNC(=O)[N]CS + [H] | 423 |
| ethyl | CCCNC(=O)NCC(C)(C)C | CCC[N]C(=O)NCC(C)(C)C + [H] | 423 |
| isopropyl | CC(C)CNC(=O)NCC(C)(C)C | CC(C)C[N]C(=O)NCC(C)(C)C + [H] | 423 |
| methyl | CCNC(=O)NCC(C)(C)C | CC[N]C(=O)NCC(C)(C)C + [H] | 424 |
| vinyl | C=CCNC(=O)NCC(C)(C)C | C=CC[N]C(=O)NCC(C)(C)C + [H] | 424 |
| ethynyl | C#CCNC(=O)NCC(C)(C)C | C#CC[N]C(=O)NCC(C)(C)C + [H] | 424 |
| phenyl | CC(C)(C)CNC(=O)NCc1ccccc1 | CC(C)(C)CNC(=O)[N]Cc1ccccc1 + [H] | 425 |
| cyano | CC(C)(C)CNC(=O)NCC#N | CC(C)(C)CNC(=O)[N]CC#N + [H] | 426 |
| carbamoyl | CC(C)(C)CNC(=O)NCC(N)=O | CC(C)(C)CNC(=O)[N]CC(N)=O + [H] | 426 |
| aminomethyl | CC(C)(C)CNC(=O)NCCN | CC(C)(C)CNC(=O)[N]CCN + [H] | 427 |
| carboxy | CC(C)(C)CNC(=O)NCC(=O)O | CC(C)(C)CNC(=O)[N]CC(=O)O + [H] | 427 |
| trifluoromethyl | CC(C)(C)CNC(=O)NCC(F)(F)F | CC(C)(C)CNC(=O)[N]CC(F)(F)F + [H] | 427 |
| amino | CC(C)(C)CNC(=O)NCN | CC(C)(C)CNC(=O)[N]CN + [H] | 428 |
| benzyl | CC(C)(C)CNC(=O)NCCc1ccccc1 | CC(C)(C)CNC(=O)[N]CCc1ccccc1 + [H] | 431 |
| bromo | CC(C)(C)CNC(=O)NCBr | CC(C)(C)CNC(=O)[N]CBr + [H] | 431 |
| acetyl | CC(=O)CNC(=O)NCC(C)(C)C | CC(=O)C[N]C(=O)NCC(C)(C)C + [H] | 432 |
| methoxycarbonyl | COC(=O)CNC(=O)NCC(C)(C)C | COC(=O)C[N]C(=O)NCC(C)(C)C + [H] | 432 |
| formyl | CC(C)(C)CNC(=O)NCC=O | CC(C)(C)CNC(=O)[N]CC=O + [H] | 432 |
| hydroxy | CC(C)(C)CNC(=O)NCO | CC(C)(C)CNC(=O)[N]CO + [H] | 434 |
| fluoro | CC(C)(C)CNC(=O)NCF | CC(C)(C)CNC(=O)[N]CF + [H] | 434 |
| methoxy | COCNC(=O)NCC(C)(C)C | COC[N]C(=O)NCC(C)(C)C + [H] | 436 |
| dimethylamino | CN(C)CNC(=O)NCC(C)(C)C | CN(C)C[N]C(=O)NCC(C)(C)C + [H] | 437 |
| chloro | CC(C)(C)CNC(=O)NCCl | CC(C)(C)CNC(=O)[N]CCl + [H] | 437 |
| methylsulfonyl | CC(C)(C)CNC(=O)NCS(C)(=O)=O | CC(C)(C)CNC(=O)[N]CS(C)(=O)=O + [H] | 439 |
| acetamido | CC(=O)NCNC(=O)NCC(C)(C)C | CC(=O)NC[N]C(=O)NCC(C)(C)C + [H] | 440 |
| acetoxy | CC(=O)OCNC(=O)NCC(C)(C)C | CC(=O)OC[N]C(=O)NCC(C)(C)C + [H] | 441 |
| nitro | CC(C)(C)CNC(=O)NC[N+](=O)[O-] | CC(C)(C)CNC(=O)[N]C[N+](=O)[O-] + [H] | 447 |

Deprotonation enthalpy:

| substituent | molecule | product | deprotonation enthalpy (kJ/mol) |
| --- | --- | --- | --- |
| nitro | O=[N+]([O-])CCCCCBr | O=[N+]([O-])[CH-]CCCCBr | 1456 |
| formyl | O=CCCCCCBr | O=C[CH-]CCCCBr | 1497 |
| acetyl | CC(=O)CCCCCBr | CC(=O)[CH-]CCCCBr | 1498 |
| methylsulfonyl | CS(=O)(=O)CCCCCBr | CS(=O)(=O)[CH-]CCCCBr | 1509 |
| methoxycarbonyl | COC(=O)CCCCCBr | COC(=O)[CH-]CCCCBr | 1518 |
| carboxy | O=C(O)CCCCCBr | O=C(O)[CH-]CCCCBr | 1521 |
| carbamoyl | NC(=O)CCCCCBr | NC(=O)[CH-]CCCCBr | 1529 |
| cyano | N#CCCCCCBr | N#C[CH-]CCCCBr | 1542 |